Computed bonds broken and formed (gas phase, 298.15 K, bond dissociation enthalpies in kJ/mol, ±2 kJ/mol)

C#Cc1ccc(C(=O)O)[nH]1 + ammonia (N) → C#Cc1ccc(C(N)=O)[nH]1 + water (O); broken C-O in C#Cc1ccc(C(=O)O)[nH]1 460.3, N-H in ammonia (N) 448.6; formed C-N in C#Cc1ccc(C(N)=O)[nH]1 417.9, O-H in water (O) 496.4; ΔH 908.9 - 914.3 = -5.4 kJ/mol

Nc1ccc(CCCCl)cc1 + water (O) → Nc1ccc(CCO)cc1 + chloromethane (CCl); broken C-C in Nc1ccc(CCCCl)cc1 377.4, O-H in water (O) 496.4; formed C-O in Nc1ccc(CCO)cc1 401.2, C-H in chloromethane (CCl) 414.8; ΔH 873.8 - 816.0 = 57.8 kJ/mol